# Electron affinities of radicals, computed (gas phase, 298.15 K, from a machine-learned potential, ±0.6 kcal/mol)

| radical | anion | electron affinity (kcal/mol) |
| --- | --- | --- |
| O=C(O)[CH]C=CC(=O)OCCc1ccccc1 | O=C(O)[CH-]C=CC(=O)OCCc1ccccc1 | 61.2 |
| [O]C(=O)CC=CC(=O)OCCc1ccccc1 | O=C([O-])CC=CC(=O)OCCc1ccccc1 | 90.2 |